## Bond dissociation enthalpies (calculated, gas phase, 298.15 K, ±0.5 kcal/mol)

### O=Cc1cc(O)n[nH]1

bond,radicals formed,bond dissociation enthalpy (kcal/mol)
C-C,formyl radical ([CH]=O) + Oc1c[c][nH]n1,106.1
C-O,O=Cc1c[c]n[nH]1 + hydroxyl radical ([OH]),117.9
C-H,O=[C]c1cc(O)n[nH]1 + hydrogen atom ([H]),92.4
C-H,O=Cc1[c]c(O)n[nH]1 + hydrogen atom ([H]),122.2
O-H,[O]c1cc(C=O)[nH]n1 + hydrogen atom ([H]),89.2
N-H,O=CC1=CC(O)=N[N]1 + hydrogen atom ([H]),100.7

### O=Cc1ccn[nH]1

bond,radicals formed,bond dissociation enthalpy (kcal/mol)
C-C,formyl radical ([CH]=O) + [c]1ccn[nH]1,106.6
C-H,O=[C]c1ccn[nH]1 + hydrogen atom ([H]),92.2
C-H,O=Cc1[c]cn[nH]1 + hydrogen atom ([H]),120.9
C-H,O=Cc1c[c]n[nH]1 + hydrogen atom ([H]),118.2
N-H,O=CC1=CC=N[N]1 + hydrogen atom ([H]),111.9

### O=[N+]([O-])c1cc[nH]n1

bond,radicals formed,bond dissociation enthalpy (kcal/mol)
C-H,O=[N+]([O-])c1[c]c[nH]n1 + hydrogen atom ([H]),123.2
C-H,O=[N+]([O-])c1c[c][nH]n1 + hydrogen atom ([H]),120.2
N-H,O=[N+]([O-])C1=N[N]C=C1 + hydrogen atom ([H]),113.8
C-N,O=[N+][O-] + [c]1cc[nH]n1,74.1

### O=[N+]([O-])c1ccn[nH]1

bond,radicals formed,bond dissociation enthalpy (kcal/mol)
C-H,O=[N+]([O-])c1[c]cn[nH]1 + hydrogen atom ([H]),122.5
C-H,O=[N+]([O-])c1c[c]n[nH]1 + hydrogen atom ([H]),118.4
N-H,O=[N+]([O-])C1=CC=N[N]1 + hydrogen atom ([H]),113.1
C-N,O=[N+][O-] + [c]1ccn[nH]1,76.3